Computed conformers (gas phase, atoms numbered as in the SMILES, hydrogens last, ±0.004 eV):

**COc1ccc(-c2ccc(F)cc2)[nH]1**

| conformer | shape | ΔE (eV) |
| --- | --- | --- |
| 1 | C1-O2-C3-C4 1°; C5-C6-C7-C8 25° | 0.000 |
| 2 | C1-O2-C3-C4 176°; C5-C6-C7-C8 154° | 0.169 |

**C#CCC=C**

| conformer | shape | ΔE (eV) |
| --- | --- | --- |
| 1 | C2-C3-C4-C5 0° | 0.000 |
| 2 | C2-C3-C4-C5 124° | 0.027 |

**OB(O)[C@@H]1N[C@H]1c1ccco1**

| conformer | shape | ΔE (eV) |
| --- | --- | --- |
| 1 | H12-O1-B2-O3 175°; O1-B2-O3-H13 -1°; O1-B2-C4-N5 5°; N5-C6-C7-C8 -142°; hydrogen bond O1-H···N5 2.19 Å | 0.000 |
| 2 | H12-O1-B2-O3 180°; O1-B2-O3-H13 -1°; O1-B2-C4-N5 -160°; N5-C6-C7-C8 -5° | 0.113 |
| 3 | H12-O1-B2-O3 -1°; O1-B2-O3-H13 -180°; O1-B2-C4-N5 23°; N5-C6-C7-C8 83° | 0.175 |
| 4 | H12-O1-B2-O3 3°; O1-B2-O3-H13 1°; O1-B2-C4-N5 43°; N5-C6-C7-C8 -10° | 0.374 |

**C=CC[C@@H]1C(=O)NC(=O)[C@@H]1CC(=O)O**

| conformer | shape | ΔE (eV) |
| --- | --- | --- |
| 1 | C1-C2-C3-C4 2°; C2-C3-C4-C5 -165°; C8-C10-C11-C12 -53°; C10-C11-C12-O13 -4°; C11-C12-O14-H25 -179° | 0.000 |
| 2 | C1-C2-C3-C4 -108°; C2-C3-C4-C5 53°; C8-C10-C11-C12 169°; C10-C11-C12-O13 -4°; C11-C12-O14-H25 179° | 0.009 |
| 3 | C1-C2-C3-C4 -120°; C2-C3-C4-C5 -67°; C8-C10-C11-C12 170°; C10-C11-C12-O13 -5°; C11-C12-O14-H25 179° | 0.028 |
| 4 | C1-C2-C3-C4 126°; C2-C3-C4-C5 -62°; C8-C10-C11-C12 171°; C10-C11-C12-O13 -4°; C11-C12-O14-H25 179° | 0.051 |
| 5 | C1-C2-C3-C4 122°; C2-C3-C4-C5 53°; C8-C10-C11-C12 75°; C10-C11-C12-O13 30°; C11-C12-O14-H25 -178° | 0.065 |

**C=CO[C@@H](/C=C\[Si](C)(C)C)N(C)C**

| conformer | shape | ΔE (eV) |
| --- | --- | --- |
| 1 | C1-C2-O3-C4 168°; C2-O3-C4-C5 145°; O3-C4-C5-C6 4°; C5-C6-Si7-C8 175°; O3-C4-N11-C12 69° | 0.000 |
| 2 | C1-C2-O3-C4 -164°; C2-O3-C4-C5 75°; O3-C4-C5-C6 178°; C5-C6-Si7-C8 156°; O3-C4-N11-C12 65° | 0.001 |
| 3 | C1-C2-O3-C4 -171°; C2-O3-C4-C5 73°; O3-C4-C5-C6 -137°; C5-C6-Si7-C8 -54°; O3-C4-N11-C12 -65° | 0.045 |
| 4 | C1-C2-O3-C4 -5°; C2-O3-C4-C5 135°; O3-C4-C5-C6 2°; C5-C6-Si7-C8 57°; O3-C4-N11-C12 69° | 0.061 |

**CS(=O)(=O)C[C@@H](CN)[C@@H]1CO1**

| conformer | shape | ΔE (eV) |
| --- | --- | --- |
| 1 | C1-S2-C5-C6 166°; S2-C5-C6-C7 59°; C5-C6-C7-N8 49°; C6-C7-N8-H20 154°; C5-C6-C9-C10 135°; hydrogen bond N8-H···O3 2.30 Å | 0.000 |
| 2 | C1-S2-C5-C6 -167°; S2-C5-C6-C7 -51°; C5-C6-C7-N8 -54°; C6-C7-N8-H20 -155°; C5-C6-C9-C10 136°; hydrogen bond N8-H···O3 2.22 Å | 0.043 |
| 3 | C1-S2-C5-C6 -92°; S2-C5-C6-C7 64°; C5-C6-C7-N8 51°; C6-C7-N8-H20 174°; C5-C6-C9-C10 18°; hydrogen bond N8-H···O11 2.28 Å | 0.088 |
| 4 | C1-S2-C5-C6 165°; S2-C5-C6-C7 58°; C5-C6-C7-N8 49°; C6-C7-N8-H20 -71°; C5-C6-C9-C10 136° | 0.099 |
| 5 | C1-S2-C5-C6 71°; S2-C5-C6-C7 84°; C5-C6-C7-N8 -175°; C6-C7-N8-H20 -77°; C5-C6-C9-C10 139° | 0.102 |